# Geometry, calculated (gas phase, Å, at the energy minimum)

24
C10H12OS
C 0.391 0.222 -2.689
H -0.294 -1.728 -3.298
O 1.792 0.426 1.931
H 1.777 -0.196 1.199
H 1.625 2.406 2.232
C 0.501 1.132 -1.645
H 2.315 1.980 0.663
S -1.524 -2.803 -0.778
H -0.348 -2.860 1.311
H 0.781 0.476 -3.665
H -2.105 -2.872 1.553
C -1.293 -2.424 0.987
C -1.255 -0.901 1.098
H -0.722 -0.593 1.996
C -0.212 -1.016 -2.490
H -0.596 1.671 1.513
H -2.273 -0.505 1.150
C -0.596 -0.406 -0.166
C 0.003 0.835 -0.371
H 0.046 2.840 0.365
C -0.700 -1.316 -1.225
H 0.972 2.092 -1.816
C 1.546 1.716 1.395
C 0.167 1.826 0.751
SMILES: OCCc1cccc2c1CCS2

23
C6H13O2PS
H 1.513 -1.383 2.070
C 0.297 2.113 2.243
H -0.604 1.955 1.656
C -0.979 -1.724 -0.883
H 0.391 -0.568 3.194
C 0.763 -0.604 2.173
C 0.960 -0.786 -2.679
H -0.828 -2.743 -1.236
H -0.614 1.813 -2.207
C -0.386 -0.840 1.232
H -1.749 1.224 -0.988
H -1.973 -1.636 -0.451
H 1.251 -0.060 -3.437
H 0.069 2.019 3.302
S 1.592 0.953 1.770
H 0.691 3.108 2.046
H 0.006 1.082 -0.717
H 1.145 -1.781 -3.080
H 1.569 -0.635 -1.788
C -0.788 1.035 -1.464
O -1.507 -0.436 1.420
P -0.830 -0.583 -2.325
O 0.011 -1.523 0.148
SMILES: CSCC(=O)OCP(C)C

22
C8H14
H -3.780 0.080 -1.147
H 0.786 0.121 -1.979
H -0.336 1.148 0.008
H 1.821 2.370 0.155
H -0.404 -0.275 2.040
C 1.767 1.345 0.517
C -0.592 -1.345 -1.194
H -0.397 -2.101 -1.958
H 1.139 -1.018 1.569
C -1.821 -0.577 -1.566
C 1.391 1.115 1.998
H 0.757 1.916 2.373
H 2.198 0.940 2.705
C 0.550 -0.099 1.546
H -3.001 -1.014 0.124
H 2.690 0.826 0.259
C -2.925 -0.498 -0.825
H 1.528 -1.072 -0.926
H -0.765 -1.875 -0.255
C 0.536 0.500 0.120
H -1.782 -0.040 -2.509
C 0.640 -0.446 -1.055
SMILES: C=CCCC1CCC1

26
C11H11FN2O
H -0.418 1.441 0.232
C 1.862 -0.013 0.198
C 1.181 -0.300 -2.097
H -4.143 0.815 3.348
C 2.445 -0.781 -2.412
H 3.884 -0.571 0.657
H -0.690 -0.903 1.126
C 0.885 0.085 -0.793
N 5.778 -1.781 -1.996
O -1.535 0.904 2.601
N -2.534 -0.032 0.813
F -1.197 0.940 -1.546
H 2.684 -1.077 -3.423
C -1.280 -0.521 0.295
C 3.124 -0.496 -0.106
C -3.893 1.242 2.379
C -0.484 0.564 -0.412
H 0.428 -0.210 -2.865
H -1.469 -1.332 -0.407
C 3.416 -0.882 -1.416
C -2.551 0.708 1.955
C 4.723 -1.379 -1.739
H 1.631 0.295 1.210
H -3.347 -0.049 0.227
H -3.814 2.320 2.500
H -4.686 1.013 1.671
SMILES: CC(=O)NC[C@H](F)c1ccc(C#N)cc1